Effects of one substituent, calculated (isolated molecules, 298.15 K, ±0.03 eV):

Bond dissociation enthalpy

substituent,molecule,product,bond dissociation enthalpy (eV)
cyclopropyl,NCc1nc2ccc(C3CC3)cc2[nH]1,NCc1nc2[c]cc(C3CC3)cc2[nH]1 + [H],4.943
vinyl,C=Cc1ccc2nc(CN)[nH]c2c1,C=Cc1c[c]c2nc(CN)[nH]c2c1 + [H],4.953
methylthio,CSc1ccc2nc(CN)[nH]c2c1,CSc1c[c]c2nc(CN)[nH]c2c1 + [H],4.956
H,NCc1nc2ccccc2[nH]1,NCc1nc2[c]cccc2[nH]1 + [H],4.957
bromo,NCc1nc2ccc(Br)cc2[nH]1,NCc1nc2[c]cc(Br)cc2[nH]1 + [H],4.966
carboxy,NCc1nc2ccc(C(=O)O)cc2[nH]1,NCc1nc2[c]cc(C(=O)O)cc2[nH]1 + [H],4.974
methylsulfonyl,CS(=O)(=O)c1ccc2nc(CN)[nH]c2c1,CS(=O)(=O)c1c[c]c2nc(CN)[nH]c2c1 + [H],4.983
nitro,NCc1nc2ccc([N+](=O)[O-])cc2[nH]1,NCc1nc2[c]cc([N+](=O)[O-])cc2[nH]1 + [H],4.993

Imine formation with methylamine with CN

substituent,molecule,product,reaction enthalpy (eV)
propargyl,C#CCC(O)CC(=O)COC(C)=O,C#CCC(O)CC(COC(C)=O)=NC + O,-0.102
fluoro,CC(=O)OCC(=O)CC(O)F,CN=C(COC(C)=O)CC(O)F + O,-0.041
cyclobutyl,CC(=O)OCC(=O)CC(O)C1CCC1,CN=C(COC(C)=O)CC(O)C1CCC1 + O,0.020
H,CC(=O)OCC(=O)CCO,CN=C(CCO)COC(C)=O + O,0.067
hydroxymethyl,CC(=O)OCC(=O)CC(O)CO,CN=C(COC(C)=O)CC(O)CO + O,0.082
silyl,CC(=O)OCC(=O)CC(O)[SiH3],CN=C(COC(C)=O)CC(O)[SiH3] + O,0.130